Enthalpies of isomers, calculated (gas phase, 298.15 K)

C13H11ClF3NO2 (±4 kJ/mol):

isomer	relative enthalpy (kJ/mol)
Oc1cnc(Cl)cc1C#C[C@@H]1CC[C@@H](OC(F)(F)F)C1	148
CC(=O)c1cccc(/N=C(\Cl)[C@@H]2C[C@H]2OC(F)(F)F)c1	108
CCOc1cc2cc(OC(F)(F)F)ncc2cc1CCl	0

C17H24OS (±1.2 kJ/mol):

isomer	relative enthalpy (kJ/mol)
C=C[C@@H]1CCCCC[C@H]1S[C@H](CO)c1ccccc1	6
C=C[C@@H]1CCCCC[C@@H]1S[C@H](CO)c1ccccc1	4
C=C[C@@H]1CCCCC[C@@H]1S[C@@H](CO)c1ccccc1	1
C=C[C@@H]1CCCCC[C@H]1S[C@@H](CO)c1ccccc1	0

C20H31NO2S (±1.4 kJ/mol):

isomer	relative enthalpy (kJ/mol)
C#C[C@@H]1CCC[C@@H](C(C)C)[C@]1(NC(C)=O)C(=O)C[C@H]1CCCSC1	17
C#C[C@@H]1CCC[C@@H](C(C)C)[C@@]1(NC(C)=O)C(=O)C[C@H]1CCCSC1	1
C#C[C@@H]1CCC[C@@H](C(C)C)[C@]1(NC(C)=O)C(=O)C[C@@H]1CCCSC1	0